Torsional energies of C[C@@](N)(C#N)C(F)(F)F (computed, isolated molecules, the rest relaxed at each angle, atoms numbered as in the SMILES, hydrogens last, ±0.1 kcal/mol):

C1-C2-C6-F7 angle (degrees),energy (kcal/mol)
-120,6.2
-60,0.0
0,6.2
60,0.0
120,6.2
180,0.0